Conformers, computed (isolated molecules, atoms numbered as in the SMILES, hydrogens last, ±0.4 kJ/mol)

CC(=O)OC(=O)C(=O)C1CC1

conformer: shape | energy above the lowest (kJ/mol)
- 1: C1-C2-O4-C5 159°; C2-O4-C5-O6 141°; O4-C5-C7-O8 -25°; C5-C7-C9-C10 -143° | 0.00
- 2: C1-C2-O4-C5 79°; C2-O4-C5-O6 1°; O4-C5-C7-O8 8°; C5-C7-C9-C10 -149° | 12.29

19
CC(=O)OC(=O)C(=O)C1CC1 conformer 1, 0.00 kJ/mol
C 0.8509 3.1425 1.3738
C 0.2187 2.2109 0.3978
O -0.9259 1.8660 0.3534
O 1.1374 1.7794 -0.5372
C 0.8248 0.6138 -1.1891
O 1.0519 0.4702 -2.3499
C 0.3547 -0.5298 -0.2785
O 0.7122 -0.5398 0.8779
C -0.4561 -1.5712 -0.9197
C -1.5713 -2.1420 -0.0588
C -0.3667 -2.9624 -0.3267
H 0.0827 3.6096 1.9784
H 1.5265 2.5676 2.0051
H 1.4380 3.8910 0.8479
H -0.6241 -1.4658 -1.9786
H -2.4900 -2.3823 -0.5692
H -1.6682 -1.7002 0.9211
H 0.3456 -3.0763 0.4759
H -0.4411 -3.7814 -1.0238

19
CC(=O)OC(=O)C(=O)C1CC1 conformer 2, 12.29 kJ/mol
C 0.2280 3.6147 0.3802
C -0.4303 2.9102 -0.7565
O -1.2477 3.3265 -1.5055
O 0.0974 1.6039 -0.9698
C -0.3505 0.6582 -0.1367
O -1.1568 0.8375 0.7376
C 0.2979 -0.7066 -0.4229
O 1.2133 -0.7902 -1.2065
C -0.2706 -1.8400 0.3246
C 0.6875 -2.9655 0.6646
C -0.3080 -3.1659 -0.4148
H 0.0328 3.0644 1.2985
H 1.3035 3.6325 0.2142
H -0.1622 4.6231 0.4557
H -1.0666 -1.6119 1.0130
H 1.7125 -2.8048 0.3674
H 0.5319 -3.4542 1.6131
H 0.0520 -3.1389 -1.4319
H -1.1641 -3.7931 -0.2241

CC(=O)OC(=O)C(=O)C=O

- 1: C1-C2-O4-C5 -176°; C2-O4-C5-O6 -169°; O4-C5-C7-O8 88°; C5-C7-C9-O10 2° | 0.00
- 2: C1-C2-O4-C5 -165°; C2-O4-C5-O6 -144°; O4-C5-C7-O8 40°; C5-C7-C9-O10 -172° | 10.83
- 3: C1-C2-O4-C5 -42°; C2-O4-C5-O6 -15°; O4-C5-C7-O8 106°; C5-C7-C9-O10 -3° | 13.89

14
CC(=O)OC(=O)C(=O)C=O conformer 1, 0.00 kJ/mol
C -0.4572 -2.0180 1.5029
C -0.1198 -0.9263 0.5461
O 0.6240 -0.9945 -0.3913
O -0.7841 0.2291 0.8879
C -0.6671 1.3362 0.0759
O -1.0602 2.3924 0.4530
C -0.1216 1.1544 -1.3428
O -0.8511 0.8930 -2.2622
C 1.3458 1.4977 -1.5287
O 2.0218 1.8549 -0.6007
H 0.0903 -2.9137 1.2353
H -1.5291 -2.2023 1.4719
H -0.2055 -1.7019 2.5129
H 1.7135 1.3989 -2.5603

14
CC(=O)OC(=O)C(=O)C=O conformer 2, 10.83 kJ/mol
C 0.7798 -2.2067 -1.2032
C 0.1664 -0.8956 -0.8561
O -0.9940 -0.6009 -0.8706
O 1.1348 0.0309 -0.5195
C 0.6738 1.1547 0.1109
O 1.1486 2.2301 -0.0894
C -0.3621 0.9455 1.2120
O -0.2714 0.0342 1.9875
C -1.4342 2.0387 1.3198
O -2.2123 2.0406 2.2329
H 0.0074 -2.8873 -1.5405
H 1.5315 -2.0650 -1.9762
H 1.2785 -2.6060 -0.3221
H -1.4468 2.7867 0.5145

14
CC(=O)OC(=O)C(=O)C=O conformer 3, 13.89 kJ/mol
C -0.4640 2.0639 0.5390
C -0.7724 1.4757 -0.7994
O -1.3608 1.9857 -1.6917
O -0.3952 0.1128 -0.9701
C 0.7842 -0.3332 -0.5071
O 1.7204 0.3256 -0.1637
C 0.7845 -1.8595 -0.4899
O 1.3922 -2.5275 -1.2843
C 0.0018 -2.4872 0.6534
O -0.5211 -1.8004 1.4934
H -0.5673 1.3170 1.3222
H 0.5635 2.4187 0.5428
H -1.1414 2.8948 0.7027
H -0.0243 -3.5864 0.6526

CC(=O)OC(=O)C(=O)CN

- 1: C1-C2-O4-C5 -164°; C2-O4-C5-O6 -144°; O4-C5-C7-O8 39°; C5-C7-C9-N10 -177°; C7-C9-N10-H16 -58° | 0.00
- 2: C1-C2-O4-C5 -169°; C2-O4-C5-O6 -161°; O4-C5-C7-O8 66°; C5-C7-C9-N10 35°; C7-C9-N10-H16 79° | 3.52
- 3: C1-C2-O4-C5 162°; C2-O4-C5-O6 141°; O4-C5-C7-O8 -30°; C5-C7-C9-N10 167°; C7-C9-N10-H16 38° | 4.50
- 4: C1-C2-O4-C5 -174°; C2-O4-C5-O6 -163°; O4-C5-C7-O8 74°; C5-C7-C9-N10 9°; C7-C9-N10-H16 154° | 8.14
- 5: C1-C2-O4-C5 171°; C2-O4-C5-O6 162°; O4-C5-C7-O8 -69°; C5-C7-C9-N10 -9°; C7-C9-N10-H16 83° | 8.17

17
CC(=O)OC(=O)C(=O)CN conformer 1, 0.00 kJ/mol
C 0.2426 1.9410 -2.4989
C 0.4110 0.7721 -1.5901
O 1.3587 0.5108 -0.9054
O -0.6907 -0.0521 -1.6418
C -0.8092 -0.9637 -0.6190
O -1.2471 -2.0544 -0.8154
C -0.5139 -0.4318 0.7880
O -0.8771 0.6787 1.0847
C 0.1489 -1.4084 1.7296
N 0.3616 -0.9215 3.0708
H -0.5615 2.5664 -2.1151
H 1.1677 2.5032 -2.5419
H -0.0464 1.5974 -3.4892
H 1.1020 -1.6872 1.2737
H -0.4532 -2.3184 1.7403
H 0.9272 -0.0833 3.0463
H -0.5206 -0.6488 3.4834

17
CC(=O)OC(=O)C(=O)CN conformer 2, 3.52 kJ/mol
C -1.1873 2.6548 0.8018
C -0.6556 1.3341 0.3557
O -0.6378 0.9138 -0.7683
O -0.1876 0.6201 1.4265
C 0.5487 -0.5275 1.1880
O 0.6815 -1.3339 2.0516
C 1.3352 -0.5945 -0.1243
O 2.2463 0.1750 -0.2921
C 0.9751 -1.7394 -1.0350
N -0.4449 -2.0209 -0.9338
H -1.9181 2.5067 1.5932
H -0.3689 3.2430 1.2130
H -1.6327 3.1690 -0.0414
H 1.5326 -2.6041 -0.6681
H 1.3506 -1.4942 -2.0305
H -0.9795 -1.3533 -1.4700
H -0.6575 -2.9487 -1.2662

17
CC(=O)OC(=O)C(=O)CN conformer 3, 4.50 kJ/mol
C -1.2947 -1.0111 -2.7291
C -0.8504 -1.0151 -1.3072
O -1.5295 -0.8839 -0.3298
O 0.5076 -1.2304 -1.2155
C 1.0898 -0.8742 -0.0236
O 1.9435 -1.5401 0.4729
C 0.6910 0.5088 0.5070
O 0.4020 1.3836 -0.2702
C 0.7244 0.6637 1.9950
N 0.6356 2.0597 2.3607
H -2.3772 -0.9860 -2.7689
H -0.9102 -1.8907 -3.2394
H -0.8794 -0.1314 -3.2178
H 1.6476 0.2149 2.3643
H -0.0968 0.0273 2.3570
H -0.0011 2.5407 1.7392
H 0.2979 2.1642 3.3053

17
CC(=O)OC(=O)C(=O)CN conformer 4, 8.14 kJ/mol
C 1.0959 -2.6954 0.9371
C 0.6331 -1.3941 0.3722
O 1.2718 -0.6328 -0.2949
O -0.6701 -1.1537 0.7442
C -1.3130 -0.0573 0.2181
O -2.3103 0.3470 0.7318
C -0.8252 0.5158 -1.1154
O -1.0638 -0.0823 -2.1320
C -0.2061 1.8923 -1.0399
N -0.0143 2.2804 0.3474
H 2.1421 -2.8399 0.6948
H 0.4958 -3.5009 0.5184
H 0.9474 -2.6974 2.0145
H -0.8270 2.5671 -1.6354
H 0.7595 1.8102 -1.5349
H 0.7349 2.9487 0.4377
H -0.8507 2.6923 0.7363

CC(=O)OC(=O)C(=O)c1ccc(F)cc1

- 1: C1-C2-O4-C5 -162°; C2-O4-C5-O6 -148°; O4-C5-C7-O8 43°; C5-C7-C9-C10 9° | 0.00
- 2: C1-C2-O4-C5 -160°; C2-O4-C5-O6 -147°; O4-C5-C7-O8 39°; C5-C7-C9-C10 -169° | 0.03
- 3: C1-C2-O4-C5 -153°; C2-O4-C5-O6 29°; O4-C5-C7-O8 -50°; C5-C7-C9-C10 -6° | 12.36
- 4: C1-C2-O4-C5 52°; C2-O4-C5-O6 11°; O4-C5-C7-O8 56°; C5-C7-C9-C10 4° | 13.08

CC(=O)OC(=O)C(=O)c1ccc([N+](=O)[O-])cc1

- 1: C1-C2-O4-C5 162°; C2-O4-C5-O6 149°; O4-C5-C7-O8 -44°; C5-C7-C9-C10 -8°; C11-C12-N13-O14 -179° | 0.00
- 2: C1-C2-O4-C5 -165°; C2-O4-C5-O6 -149°; O4-C5-C7-O8 47°; C5-C7-C9-C10 -172°; C11-C12-N13-O14 0° | 0.01

CC(=O)OC(=O)C(C)=O

- 1: C1-C2-O4-C5 161°; C2-O4-C5-O6 143°; O4-C5-C7-C8 151° | 0.00
- 2: C1-C2-O4-C5 155°; C2-O4-C5-O6 -28°; O4-C5-C7-C8 176° | 10.76
- 3: C1-C2-O4-C5 -80°; C2-O4-C5-O6 -1°; O4-C5-C7-C8 170° | 13.09
- 4: C1-C2-O4-C5 -51°; C2-O4-C5-O6 -8°; O4-C5-C7-C8 166° | 14.31

15
CC(=O)OC(=O)C(C)=O conformer 1, 0.00 kJ/mol
C 1.3579 -0.5786 2.3737
C 0.3524 -0.5849 1.2748
O 0.0564 -1.4992 0.5609
O -0.2709 0.6395 1.1725
C -0.9107 0.8870 -0.0171
O -1.9395 1.4870 -0.0511
C -0.1210 0.5166 -1.2823
C -0.9453 0.1268 -2.4631
O 1.0798 0.6240 -1.2654
H 1.7304 -1.5838 2.5306
H 2.1733 0.0852 2.0917
H 0.9077 -0.1870 3.2826
H -1.7239 0.8676 -2.6329
H -0.3086 0.0203 -3.3347
H -1.4379 -0.8203 -2.2402

15
CC(=O)OC(=O)C(C)=O conformer 2, 10.76 kJ/mol
C 2.3182 -0.9166 1.7834
C 0.9173 -1.0821 1.2955
O 0.1500 -1.9497 1.5617
O 0.5751 0.0058 0.4866
C -0.3951 -0.1416 -0.4544
O -0.6782 -1.1620 -1.0066
C -1.0650 1.2023 -0.7875
C -2.0742 1.1371 -1.8912
O -0.7718 2.1967 -0.1748
H 2.9995 -0.9817 0.9369
H 2.5430 -1.6917 2.5066
H 2.4354 0.0696 2.2265
H -2.8628 0.4347 -1.6252
H -2.4842 2.1267 -2.0606
H -1.6072 0.7527 -2.7969

15
CC(=O)OC(=O)C(C)=O conformer 3, 13.09 kJ/mol
C -0.2277 2.6562 -0.4386
C 0.5264 1.6330 -1.2161
O 1.4637 1.7878 -1.9229
O -0.0605 0.3370 -1.1240
C 0.2190 -0.3454 -0.0090
O 0.9242 0.0473 0.8831
C -0.4806 -1.7144 0.0218
C -0.0356 -2.6192 1.1280
O -1.3286 -1.9782 -0.7908
H -1.2655 2.6588 -0.7664
H -0.2036 2.3901 0.6163
H 0.2214 3.6308 -0.5910
H -0.2261 -2.1444 2.0894
H -0.5668 -3.5616 1.0545
H 1.0402 -2.7778 1.0657

15
CC(=O)OC(=O)C(C)=O conformer 4, 14.31 kJ/mol
C 0.6429 -1.0695 -2.2900
C -0.4981 -1.5381 -1.4451
O -1.0895 -2.5606 -1.5532
O -0.9661 -0.6115 -0.4825
C -0.0962 -0.0338 0.3570
O 1.0635 -0.3244 0.4789
C -0.7643 1.0709 1.1949
C 0.0386 1.5358 2.3694
O -1.8385 1.5073 0.8725
H 0.5706 -0.0024 -2.4829
H 0.6291 -1.6290 -3.2190
H 1.5730 -1.2560 -1.7598
H 1.0098 1.8957 2.0340
H -0.5049 2.3182 2.8874
H 0.2300 0.6974 3.0385